# Conformers (computed, gas phase, atoms numbered as in the SMILES, hydrogens last, machine-learned potential, ±0.4 kJ/mol)

## O=S(=O)(N[C@@H]1CS[C@@H]2NCOC[C@H]2C1)[C@@H]1CCCS1

conformer	shape	ΔE (kJ/mol)
1	O1-S2-N4-C5 6°; S2-N4-C5-C6 -84°; O1-S2-C15-C16 172°; N4 on C5 axial; N9 on C8 equatorial; C12 on C13 equatorial; S7 on C8 equatorial; C14 on C13 equatorial	0.00
2	O1-S2-N4-C5 10°; S2-N4-C5-C6 -91°; O1-S2-C15-C16 59°; N4 on C5 axial; N9 on C8 equatorial; C12 on C13 equatorial; S7 on C8 equatorial; C14 on C13 equatorial	0.87
3	O1-S2-N4-C5 -176°; S2-N4-C5-C6 -107°; O1-S2-C15-C16 61°; N4 on C5 axial; N9 on C8 equatorial; C12 on C13 equatorial; S7 on C8 equatorial; C14 on C13 equatorial	4.38
4	O1-S2-N4-C5 15°; S2-N4-C5-C6 -86°; O1-S2-C15-C16 -180°; N4 on C5 axial; N9 on C8 equatorial; C12 on C13 equatorial; S7 on C8 equatorial; C14 on C13 equatorial	10.43
5	O1-S2-N4-C5 -131°; S2-N4-C5-C6 -164°; O1-S2-C15-C16 -177°; N4 on C5 axial; N9 on C8 equatorial; C12 on C13 equatorial; S7 on C8 equatorial; C14 on C13 equatorial	12.30

## O=S(=O)(N[C@@H]1CS[C@@H]2NCOC[C@H]2C1)[C@H]1CCCS1

conformer	shape	ΔE (kJ/mol)
1	O1-S2-N4-C5 137°; S2-N4-C5-C6 -91°; O1-S2-C15-C16 180°; N4 on C5 axial; N9 on C8 equatorial; C12 on C13 equatorial; S7 on C8 equatorial; C14 on C13 equatorial	0.00
2	O1-S2-N4-C5 177°; S2-N4-C5-C6 -124°; O1-S2-C15-C16 -57°	12.77
3	O1-S2-N4-C5 12°; S2-N4-C5-C6 -84°; O1-S2-C15-C16 -180°	14.18
4	O1-S2-N4-C5 49°; S2-N4-C5-C6 -88°; O1-S2-C15-C16 73°	14.48
5	O1-S2-N4-C5 161°; S2-N4-C5-C6 -155°; O1-S2-C15-C16 -58°	16.38

## O=S(=O)(N[C@@H]1CSC[C@@H]2CCO[C@@H]21)c1cnc2ccncc2c1

conformer	shape	ΔE (kJ/mol)
1	O1-S2-N4-C5 -176°; S2-N4-C5-C6 -132°; O1-S2-C14-C15 41°	0.00
2	O1-S2-N4-C5 -176°; S2-N4-C5-C6 -133°; O1-S2-C14-C15 39°	0.13
3	O1-S2-N4-C5 -180°; S2-N4-C5-C6 -153°; O1-S2-C14-C15 -139°	3.03
4	O1-S2-N4-C5 -162°; S2-N4-C5-C6 -138°; O1-S2-C14-C15 -44°	3.27
5	O1-S2-N4-C5 -147°; S2-N4-C5-C6 -134°; O1-S2-C14-C15 168°	6.82

## O=S(=O)(N[C@@H]1CSC[C@@H]2CCO[C@H]21)c1cnc2ccncc2c1

conformer	shape	ΔE (kJ/mol)
1	O1-S2-N4-C5 52°; S2-N4-C5-C6 -115°; O1-S2-C14-C15 172°; N4 on C5 equatorial; C10 on C9 equatorial; O12 on C13 equatorial	0.00
2	O1-S2-N4-C5 -152°; S2-N4-C5-C6 -71°; O1-S2-C14-C15 127°; N4 on C5 equatorial; C10 on C9 equatorial; O12 on C13 equatorial	7.92
3	O1-S2-N4-C5 -171°; S2-N4-C5-C6 74°; O1-S2-C14-C15 147°; N4 on C5 equatorial; C10 on C9 equatorial; O12 on C13 equatorial	8.32
4	O1-S2-N4-C5 -119°; S2-N4-C5-C6 -79°; O1-S2-C14-C15 177°; N4 on C5 equatorial; C10 on C9 equatorial; O12 on C13 equatorial	8.76
5	O1-S2-N4-C5 22°; S2-N4-C5-C6 51°; O1-S2-C14-C15 -179°; N4 on C5 equatorial; C10 on C9 equatorial; O12 on C13 equatorial	10.52

## O=S(=O)(N[C@@H]1CSC[C@H]2CCO[C@H]21)c1cnc2ccncc2c1

conformer	shape	ΔE (kJ/mol)
1	O1-S2-N4-C5 -174°; S2-N4-C5-C6 -93°; O1-S2-C14-C15 37°; N4 on C5 equatorial; C10 on C9 axial; O12 on C13 equatorial	0.00
2	O1-S2-N4-C5 -52°; S2-N4-C5-C6 -108°; O1-S2-C14-C15 -171°; N4 on C5 axial; C10 on C9 equatorial; O12 on C13 axial	2.35
3	O1-S2-N4-C5 162°; S2-N4-C5-C6 -92°; O1-S2-C14-C15 45°; N4 on C5 axial; C10 on C9 equatorial; O12 on C13 axial	3.87
4	O1-S2-N4-C5 163°; S2-N4-C5-C6 -94°; O1-S2-C14-C15 46°; N4 on C5 axial; C10 on C9 equatorial; O12 on C13 axial	3.92
5	O1-S2-N4-C5 98°; S2-N4-C5-C6 -86°; O1-S2-C14-C15 180°; N4 on C5 axial; C10 on C9 equatorial; O12 on C13 axial	11.28

## O=S(=O)(N[C@@H]1Cc2cccnc21)c1ccccc1

conformer	shape	ΔE (kJ/mol)
1	O1-S2-N4-C5 -177°; S2-N4-C5-C6 -85°; O1-S2-C13-C14 -150°	0.00
2	O1-S2-N4-C5 53°; S2-N4-C5-C6 -157°; O1-S2-C13-C14 -19°	1.58
3	O1-S2-N4-C5 -55°; S2-N4-C5-C6 54°; O1-S2-C13-C14 11°	1.64
4	O1-S2-N4-C5 -162°; S2-N4-C5-C6 -87°; O1-S2-C13-C14 -41°	4.58
5	O1-S2-N4-C5 28°; S2-N4-C5-C6 -76°; O1-S2-C13-C14 -10°	4.64